Computed conformers (isolated molecules, atoms numbered as in the SMILES, hydrogens last, ±0.4 kJ/mol)

**OC[C@H]1C[N@@]1Cl**

conformer	shape	energy above the lowest (kJ/mol)
1	H7-O1-C2-C3 67°; O1-C2-C3-C4 -147°	0.00
2	H7-O1-C2-C3 -74°; O1-C2-C3-C4 -6°	1.54
3	H7-O1-C2-C3 174°; O1-C2-C3-C4 -157°	10.30
4	H7-O1-C2-C3 -65°; O1-C2-C3-C4 96°	11.10
5	H7-O1-C2-C3 178°; O1-C2-C3-C4 97°	11.96

**COC(=O)C[C@]1(C(C)(C)C(=O)OC)O[C@H](N)[C@@H]1N(C)N**

conformer	shape	energy above the lowest (kJ/mol)
1	C1-O2-C3-O4 4°; O2-C3-C5-C6 125°; C3-C5-C6-C7 -174°; C5-C6-C7-C8 -170°; C6-C7-C10-O11 -91°; hydrogen bond N16-H···O4 2.03 Å	0.00
2	C1-O2-C3-O4 -6°; O2-C3-C5-C6 -63°; C3-C5-C6-C7 -166°; C5-C6-C7-C8 78°; C6-C7-C10-O11 -70°	7.29
3	C1-O2-C3-O4 -2°; O2-C3-C5-C6 -131°; C3-C5-C6-C7 -60°; C5-C6-C7-C8 -36°; C6-C7-C10-O11 -69°	14.53
4	C1-O2-C3-O4 -3°; O2-C3-C5-C6 -150°; C3-C5-C6-C7 -53°; C5-C6-C7-C8 -46°; C6-C7-C10-O11 41°	15.52
5	C1-O2-C3-O4 -7°; O2-C3-C5-C6 -64°; C3-C5-C6-C7 -164°; C5-C6-C7-C8 -44°; C6-C7-C10-O11 -72°; hydrogen bond N20-H···N16 2.17 Å	19.14

**COC(=O)C[C@]1(C(C)(C)C(=O)OC)O[C@@H](N)[C@H]1N(C)N**

conformer	shape	energy above the lowest (kJ/mol)
1	C1-O2-C3-O4 -3°; O2-C3-C5-C6 -111°; C3-C5-C6-C7 157°; C5-C6-C7-C8 -81°; C6-C7-C10-O11 70°; hydrogen bond N16-H···O11 2.05 Å	0.00
2	C1-O2-C3-O4 -2°; O2-C3-C5-C6 -109°; C3-C5-C6-C7 66°; C5-C6-C7-C8 40°; C6-C7-C10-O11 66°; hydrogen bond N16-H···O11 2.02 Å	10.97
3	C1-O2-C3-O4 -2°; O2-C3-C5-C6 -107°; C3-C5-C6-C7 68°; C5-C6-C7-C8 -84°; C6-C7-C10-O11 -120°; hydrogen bond N20-H···N16 2.13 Å	17.65
4	C1-O2-C3-O4 -3°; O2-C3-C5-C6 -108°; C3-C5-C6-C7 148°; C5-C6-C7-C8 -55°; C6-C7-C10-O11 134°; hydrogen bond N20-H···N16 2.18 Å	18.23
5	C1-O2-C3-O4 5°; O2-C3-C5-C6 100°; C3-C5-C6-C7 -70°; C5-C6-C7-C8 -177°; C6-C7-C10-O11 22°; hydrogen bond N20-H···O11 1.88 Å	26.51